Torsional profiles (computed, isolated molecules, the rest relaxed at each angle, atoms numbered as in the SMILES, hydrogens last, ±0.1 kcal/mol)

ClCC1CCCC1

Cl1-C2-C3-C4 angle (degrees): energy (kcal/mol)
0: 5.1
30: 2.7
60: 0.0
90: 1.5
120: 3.9
150: 1.9
180: 0.0
210: 1.9
240: 3.9
270: 1.5
300: 0.0
330: 2.7

CC[C@@H](C)[S@@](C)=O

C2-C3-S5-C6 angle (degrees): energy (kcal/mol)
0: 6.6
30: 5.0
60: 1.7
90: 1.8
120: 2.3
150: 0.9
180: 0.0
210: 2.0
240: 5.3
270: 3.0
300: 1.9
330: 2.9

COc1cccc2ccccc12

C1-O2-C3-C4 angle (degrees): energy (kcal/mol)
0: 0.0
30: 1.3
60: 3.2
90: 3.4
120: 4.9
150: 7.6
180: 9.5
210: 7.6
240: 4.9
270: 3.4
300: 3.2
330: 1.3

N#Cc1ccc(CC=C=CF)cc1

C6-C7-C8-C9 angle (degrees): energy (kcal/mol)
0: 0.0
30: 0.8
60: 2.0
90: 0.8
120: 0.3
150: 1.2
180: 2.4
210: 1.2
240: 0.3
270: 0.8
300: 2.0
330: 0.8

O=C[C@@H]1CC[C@@H](C=O)C1=O

C5-C6-C7-O8 angle (degrees): energy (kcal/mol)
0: 0.0
30: 1.0
60: 2.0
90: 2.8
120: 3.7
150: 4.5
180: 3.5
210: 2.0
240: 1.4
270: 1.6
300: 1.7
330: 0.6